**Reaction enthalpies from bond strengths (computed, gas phase, 298.15 K, bond dissociation enthalpies in kJ/mol, from a machine-learned potential, ±2 kJ/mol)**

C=CCCN=C(CS)OC + hydrogen peroxide, OO -> C=CCCO + COC(CS)=NO: ΔH -113 kJ/mol
  broken: C-N in C=CCCN=C(CS)OC 340, O-O in hydrogen peroxide, OO 210
  formed: C-O in C=CCCO 399, N-O in COC(CS)=NO 264